Deprotonation enthalpies, computed (gas phase, 298.15 K, machine-learned potential, ±0.02 eV):

CS(=O)(=O)C(N)C(=O)OCC=O

ion formed: atom, deprotonation enthalpy (eV)
CS(=O)(=O)[C-](N)C(=O)OCC=O: C, 14.726
CS(=O)(=O)C(N)C(=O)O[CH-]C=O: C, 14.880
[CH2-]S(=O)(=O)C(N)C(=O)OCC=O: C, 15.529

OOCC=CC1CC1

[O-]OCC=CC1CC1: O, 15.907

CC(=O)NC1CCC(Oc2ccccc2)C1=O

CC(=O)N[C-]1CCC(Oc2ccccc2)C1=O: C, 14.912
CC(=O)NC1CC[C-](Oc2ccccc2)C1=O: C, 14.960
CC(=O)[N-]C1CCC(Oc2ccccc2)C1=O: N, 14.963
[CH2-]C(=O)NC1CCC(Oc2ccccc2)C1=O: C, 15.708

N#Cc1ccc(CC(O)C#N)cc1

N#Cc1ccc(CC([O-])C#N)cc1: O, 14.893
N#Cc1ccc(C[C-](O)C#N)cc1: C, 15.713

C=C(CC#N)C1CC1

C=C([CH-]C#N)C1CC1: C, 15.473

C=Cc1ccc2cc(C(=O)O)oc2c1

C=Cc1ccc2cc(C(=O)[O-])oc2c1: O, 14.472

O=CC1CCC(CO)CC1

O=C[C-]1CCC(CO)CC1: C, 15.612
O=CC1CCC(C[O-])CC1: O, 16.037

CSc1ccccc1N(C)c1c[nH]c(NO)n1

CSc1ccccc1N(C)c1c[n-]c(NO)n1: N, 14.661
CSc1ccccc1N(C)c1c[nH]c([N-]O)n1: N, 15.134
CSc1ccccc1N(C)c1c[nH]c(N[O-])n1: O, 15.275

CC(C)C(C)N

CC(C)C(C)[NH-]: N, 17.073

CC(=O)c1cnc(F)cn1

[CH2-]C(=O)c1cnc(F)cn1: C, 15.374